# Bond dissociation enthalpies (computed, gas phase, 298.15 K, ±2 kJ/mol)

## CN(C)c1nccc(CN)n1

{"bond": "C-H", "radicals_formed": "CN(C)c1nc[c]c(CN)n1 + hydrogen atom, [H]", "bond_dissociation_enthalpy_kj_per_mol": 483.3}
{"bond": "C-H", "radicals_formed": "CN(C)c1n[c]cc(CN)n1 + hydrogen atom, [H]", "bond_dissociation_enthalpy_kj_per_mol": 441.8}
{"bond": "C-N", "radicals_formed": "C[N]C + NCc1ccn[c]n1", "bond_dissociation_enthalpy_kj_per_mol": 428.8}
{"bond": "N-H", "radicals_formed": "CN(C)c1nccc(C[NH])n1 + hydrogen atom, [H]", "bond_dissociation_enthalpy_kj_per_mol": 417.9}
{"bond": "C-C", "radicals_formed": "CN(C)c1n[c]ccn1 + [CH2]N", "bond_dissociation_enthalpy_kj_per_mol": 381.7}
{"bond": "C-H", "radicals_formed": "[CH2]N(C)c1nccc(CN)n1 + hydrogen atom, [H]", "bond_dissociation_enthalpy_kj_per_mol": 381.4}
{"bond": "C-N", "radicals_formed": "methyl radical, [CH3] + C[N]c1nccc(CN)n1", "bond_dissociation_enthalpy_kj_per_mol": 346.2}
{"bond": "C-H", "radicals_formed": "CN(C)c1nccc([CH]N)n1 + hydrogen atom, [H]", "bond_dissociation_enthalpy_kj_per_mol": 319.6}
{"bond": "C-N", "radicals_formed": "[CH2]c1ccnc(N(C)C)n1 + amino radical, [NH2]", "bond_dissociation_enthalpy_kj_per_mol": 318.9}

## O=[N+]([O-])c1ccc2cc(Cl)oc2c1

{"bond": "C-H", "radicals_formed": "O=[N+]([O-])c1ccc2[c]c(Cl)oc2c1 + hydrogen atom, [H]", "bond_dissociation_enthalpy_kj_per_mol": 510.0}
{"bond": "C-H", "radicals_formed": "O=[N+]([O-])c1[c]c2oc(Cl)cc2cc1 + hydrogen atom, [H]", "bond_dissociation_enthalpy_kj_per_mol": 494.9}
{"bond": "C-H", "radicals_formed": "O=[N+]([O-])c1[c]cc2cc(Cl)oc2c1 + hydrogen atom, [H]", "bond_dissociation_enthalpy_kj_per_mol": 485.1}
{"bond": "C-H", "radicals_formed": "O=[N+]([O-])c1c[c]c2cc(Cl)oc2c1 + hydrogen atom, [H]", "bond_dissociation_enthalpy_kj_per_mol": 479.0}
{"bond": "C-Cl", "radicals_formed": "O=[N+]([O-])c1ccc2c[c]oc2c1 + chlorine atom, [Cl]", "bond_dissociation_enthalpy_kj_per_mol": 423.5}
{"bond": "C-N", "radicals_formed": "O=[N+][O-] + Clc1cc2cc[c]cc2o1", "bond_dissociation_enthalpy_kj_per_mol": 308.4}

## CC(=O)n1ncnc1O

{"bond": "C-O", "radicals_formed": "CC(=O)n1[c]ncn1 + hydroxyl radical, [OH]", "bond_dissociation_enthalpy_kj_per_mol": 521.9}
{"bond": "C-H", "radicals_formed": "CC(=O)n1n[c]nc1O + hydrogen atom, [H]", "bond_dissociation_enthalpy_kj_per_mol": 494.9}
{"bond": "C-H", "radicals_formed": "[CH2]C(=O)n1ncnc1O + hydrogen atom, [H]", "bond_dissociation_enthalpy_kj_per_mol": 409.3}
{"bond": "C-C", "radicals_formed": "methyl radical, [CH3] + O=[C]n1ncnc1O", "bond_dissociation_enthalpy_kj_per_mol": 408.9}
{"bond": "O-H", "radicals_formed": "CC(=O)n1ncnc1[O] + hydrogen atom, [H]", "bond_dissociation_enthalpy_kj_per_mol": 392.4}
{"bond": "C-N", "radicals_formed": "acetyl radical, C[C]=O + OC1=NC=N[N]1", "bond_dissociation_enthalpy_kj_per_mol": 382.9}

## COC(=O)c1cc(S(C)(=O)=O)oc1C

{"bond": "C-H", "radicals_formed": "COC(=O)c1[c]c(S(C)(=O)=O)oc1C + hydrogen atom, [H]", "bond_dissociation_enthalpy_kj_per_mol": 512.9}
{"bond": "C-C", "radicals_formed": "COC(=O)c1[c]oc(S(C)(=O)=O)c1 + methyl radical, [CH3]", "bond_dissociation_enthalpy_kj_per_mol": 487.1}
{"bond": "C-C", "radicals_formed": "CO[C]=O + Cc1[c]cc(S(C)(=O)=O)o1", "bond_dissociation_enthalpy_kj_per_mol": 482.9}
{"bond": "C-H", "radicals_formed": "[CH2]S(=O)(=O)c1cc(C(=O)OC)c(C)o1 + hydrogen atom, [H]", "bond_dissociation_enthalpy_kj_per_mol": 435.4}
{"bond": "C-O", "radicals_formed": "methoxy radical, C[O] + Cc1oc(S(C)(=O)=O)cc1[C]=O", "bond_dissociation_enthalpy_kj_per_mol": 422.5}
{"bond": "C-H", "radicals_formed": "[CH2]OC(=O)c1cc(S(C)(=O)=O)oc1C + hydrogen atom, [H]", "bond_dissociation_enthalpy_kj_per_mol": 416.2}
{"bond": "C-O", "radicals_formed": "methyl radical, [CH3] + Cc1oc(S(C)(=O)=O)cc1C([O])=O", "bond_dissociation_enthalpy_kj_per_mol": 373.7}
{"bond": "C-H", "radicals_formed": "[CH2]c1oc(S(C)(=O)=O)cc1C(=O)OC + hydrogen atom, [H]", "bond_dissociation_enthalpy_kj_per_mol": 365.1}
{"bond": "C-S", "radicals_formed": "COC(=O)c1c[c]oc1C + C[S](=O)=O", "bond_dissociation_enthalpy_kj_per_mol": 362.0}
{"bond": "C-S", "radicals_formed": "COC(=O)c1cc([S](=O)=O)oc1C + methyl radical, [CH3]", "bond_dissociation_enthalpy_kj_per_mol": 306.7}